Conformers (calculated, isolated molecules, atoms numbered as in the SMILES, hydrogens last, from a machine-learned potential, ±0.1 kcal/mol):

**CN(C)[C@H]1CCCC[C@H]1/N=C\c1cnccc1NN**

conformer: shape, relative energy (kcal/mol)
1: C1-N2-C4-C5 -33°; C8-C9-N10-C11 -109°; N10-C11-C12-C13 114°; C16-C17-N18-N19 -11°; C17-N18-N19-H41 -43°; N2 on C4 equatorial; N10 on C9 axial; hydrogen bond N18-H···N2 1.93 Å, 0.00
2: C1-N2-C4-C5 34°; C8-C9-N10-C11 -137°; N10-C11-C12-C13 -111°; C16-C17-N18-N19 19°; C17-N18-N19-H41 -79°; N2 on C4 equatorial; N10 on C9 axial, 4.03
3: C1-N2-C4-C5 -39°; C8-C9-N10-C11 -118°; N10-C11-C12-C13 -55°; C16-C17-N18-N19 -23°; C17-N18-N19-H41 -97°; N2 on C4 equatorial; N10 on C9 axial, 5.69
4: C1-N2-C4-C5 167°; C8-C9-N10-C11 -90°; N10-C11-C12-C13 -76°; C16-C17-N18-N19 18°; C17-N18-N19-H41 39°; N2 on C4 equatorial; N10 on C9 axial, 6.21
5: C1-N2-C4-C5 170°; C8-C9-N10-C11 -116°; N10-C11-C12-C13 -109°; C16-C17-N18-N19 -141°; C17-N18-N19-H41 33°; N2 on C4 equatorial; N10 on C9 axial, 7.25

**CN(C)[C@H]1CCCC[C@@H]1/N=C/c1cnccc1NN**

1: C1-N2-C4-C5 176°; C8-C9-N10-C11 123°; N10-C11-C12-C13 180°; C16-C17-N18-N19 -1°; C17-N18-N19-H41 -58°; N2 on C4 axial; N10 on C9 axial; hydrogen bond N18-H···N10 1.93 Å, 0.00
2: C1-N2-C4-C5 -81°; C8-C9-N10-C11 -15°; N10-C11-C12-C13 177°; C16-C17-N18-N19 -9°; C17-N18-N19-H41 131°; N2 on C4 equatorial; N10 on C9 equatorial; hydrogen bond N18-H···N10 1.91 Å, 1.63
3: C1-N2-C4-C5 -75°; C8-C9-N10-C11 114°; N10-C11-C12-C13 179°; C16-C17-N18-N19 -1°; C17-N18-N19-H41 122°; N2 on C4 axial; N10 on C9 axial; hydrogen bond N18-H···N10 1.92 Å, 4.07
4: C1-N2-C4-C5 -61°; C8-C9-N10-C11 112°; N10-C11-C12-C13 -179°; C16-C17-N18-N19 3°; C17-N18-N19-H41 -123°; hydrogen bond N18-H···N10 1.92 Å, 4.86

**CN(C)[C@H]1CCCC[C@H]1S(N)(=O)=O**

1: C1-N2-C4-C5 161°; C8-C9-S10-N11 -161°; C9-S10-N11-H30 156°; N2 on C4 equatorial; S10 on C9 axial, 0.00
2: C1-N2-C4-C5 85°; C8-C9-S10-N11 58°; C9-S10-N11-H30 81°; N2 on C4 axial; S10 on C9 equatorial, 1.46
3: C1-N2-C4-C5 -60°; C8-C9-S10-N11 165°; C9-S10-N11-H30 -57°; N2 on C4 axial; S10 on C9 equatorial; hydrogen bond N11-H···N2 2.22 Å, 3.12

**CN(C)[C@H]1CCCC[C@H]2C[C@@H]3OCO[C@@H]([Si](C)(C)C)[C@H]3[C@H]21**

1: C1-N2-C4-C5 -167°; O14-C15-Si16-C17 -144°; C10 on C11 equatorial; Si16 on C15 axial; C21 on C20 equatorial, 0.00
2: C1-N2-C4-C5 72°; O14-C15-Si16-C17 -147°; C10 on C11 equatorial; Si16 on C15 axial; C21 on C20 equatorial, 0.09
3: C1-N2-C4-C5 2°; O14-C15-Si16-C17 166°, 4.52
4: C1-N2-C4-C5 -171°; O14-C15-Si16-C17 -161°, 4.92
5: C1-N2-C4-C5 66°; O14-C15-Si16-C17 78°, 6.66

**CN(C)C1CCCCCC1**

1: C1-N2-C4-C5 -53°, 0.00
2: C1-N2-C4-C5 52°, 0.49
3: C1-N2-C4-C5 -61°, 0.64
4: C1-N2-C4-C5 -178°, 0.88
5: C1-N2-C4-C5 -161°, 1.96

**CN(C)[C@H]1CCCCCC[C@H]1S(C)(=O)=O**

1: C1-N2-C4-C5 77°; C10-C11-S12-C13 64°, 0.00
2: C1-N2-C4-C5 50°; C10-C11-S12-C13 -66°, 0.97
3: C1-N2-C4-C5 -35°; C10-C11-S12-C13 56°, 1.22
4: C1-N2-C4-C5 176°; C10-C11-S12-C13 -177°, 1.83
5: C1-N2-C4-C5 51°; C10-C11-S12-C13 -165°, 2.05